Bond dissociation enthalpies of CN=C(COC)OC (calculated, gas phase, 298.15 K, machine-learned potential, ±1.9 kJ/mol):

bond,radicals formed,bond dissociation enthalpy (kJ/mol)
C-O,CN=C([O])COC + [CH3] (methyl radical),300.2
C-O,[CH2]C(=NC)OC + C[O] (methoxy radical),319.5
C-N,[CH3] (methyl radical) + COCC(=[N])OC,331.5
C-O,CN=C(C[O])OC + [CH3] (methyl radical),352.1
C-C,CN=[C]OC + [CH2]OC,367.9
C-H,CN=C([CH]OC)OC + [H] (hydrogen atom),369.9
C-H,[CH2]N=C(COC)OC + [H] (hydrogen atom),373.1
C-O,CN=[C]COC + C[O] (methoxy radical),396.3
C-H,[CH2]OCC(=NC)OC + [H] (hydrogen atom),405.3
C-H,[CH2]OC(COC)=NC + [H] (hydrogen atom),413.2